Distorted molecules, calculated positions (Å), displacements from the relaxed shape (Å), forces (eV/Å, ±0.009) and work on the way back, half of force times distance (eV). Atoms in the order of the SMILES, hydrogens last

C[S@@](=O)[C@@H](C#N)CBr

14
positions, displacements, forces, work
C 1.857 -0.936 0.491 0.030 0.106 0.033 -0.537 -4.445 5.242 0.157
S 0.182 -1.314 0.126 0.115 -0.019 -0.089 -0.863 0.890 2.000 0.147
O -0.435 -1.615 1.446 0.088 -0.053 -0.096 -0.166 -0.500 -0.559 -0.033
C -0.311 0.521 -0.127 0.021 0.034 -0.009 -2.803 -2.472 3.523 0.087
C 0.423 0.877 -1.208 0.115 -0.018 0.152 1.621 2.619 -5.265 0.331
N 0.872 1.199 -2.248 0.023 0.057 0.104 -0.322 -0.739 1.837 -0.071
C -1.861 0.405 -0.237 -0.016 -0.198 -0.087 7.962 8.014 15.242 1.520
Br -2.421 2.457 -0.304 -0.041 -0.003 -0.077 0.203 -1.341 0.063 0.005
H 1.987 -0.280 1.383 0.020 0.080 0.089 -0.212 -0.449 -0.926 0.061
H 2.296 -2.035 0.720 0.054 -0.017 0.026 -0.772 2.574 -0.300 0.047
H 2.219 -0.663 -0.367 -0.052 -0.007 0.091 2.752 2.051 -4.585 0.287
H -0.092 1.060 0.839 -0.167 0.012 0.114 0.033 -0.673 -1.056 0.067
H -2.285 0.155 -0.931 -0.019 0.041 0.091 -7.554 -5.538 -13.626 0.662
H -2.288 0.122 0.775 -0.029 -0.062 0.014 0.658 0.011 -1.590 0.021

Sum of the work: 3.288 eV. Energy above the relaxed shape: 3.009 eV

C=C[C@@H](CN)C[C@@H](C=C)[S@](C)=O

29
positions, displacements, forces, work
C -0.076 2.003 -1.545 -0.019 -0.032 -0.095 0.751 -4.837 1.223 -0.012
C -1.153 1.664 -0.937 0.018 0.077 -0.067 0.415 -5.554 1.870 0.273
C -1.637 -0.026 -0.311 -0.164 -0.193 0.169 3.135 8.745 -3.443 1.392
C -2.455 -0.301 -1.474 0.105 0.097 -0.057 -5.476 -2.392 6.752 0.596
N -2.202 -0.385 -2.737 -0.005 0.146 0.082 2.333 0.733 -6.452 0.217
C -0.369 -0.582 -0.369 -0.120 0.159 0.089 5.487 -6.500 -0.306 0.860
C 0.764 -0.283 0.706 0.053 0.119 0.024 -2.101 -6.533 1.856 0.422
C 0.325 -0.995 2.164 0.093 -0.099 0.159 6.740 15.634 -5.995 0.937
C -0.052 -0.086 2.990 -0.094 0.030 -0.081 3.665 4.377 -0.870 0.071
S 2.393 -1.215 0.276 0.066 -0.055 0.017 -4.160 -0.021 5.621 0.089
C 3.243 -0.251 1.658 -0.062 0.020 0.189 5.068 2.363 -14.984 1.549
O 2.553 -0.604 -0.969 -0.149 -0.001 0.098 2.714 2.058 -5.484 0.472
H 0.010 2.928 -1.777 -0.025 -0.147 -0.046 1.075 5.857 -2.010 0.398
H 0.691 1.303 -1.547 -0.102 -0.092 0.106 1.770 -0.745 -0.747 0.096
H -1.788 2.383 -0.856 0.192 0.093 -0.163 -4.724 3.996 0.893 0.340
H -1.976 0.375 0.586 -0.063 0.193 0.062 -1.341 -0.418 1.620 -0.052
H -3.385 0.218 -1.337 0.055 -0.027 0.019 -0.712 0.609 0.405 0.024
H -2.703 -1.309 -1.146 0.157 0.072 -0.095 -1.041 -0.987 -0.391 0.099
H -1.884 0.482 -3.178 -0.049 0.134 -0.009 0.232 -0.873 0.012 0.064
H -1.729 -1.226 -2.980 -0.272 -0.015 -0.046 0.666 0.058 -0.753 0.074
H 0.295 -0.639 -1.322 0.005 0.035 0.081 -1.814 1.112 0.800 -0.047
H -0.653 -1.732 -0.425 -0.078 0.048 -0.079 1.047 1.070 0.812 0.047
H 0.814 0.758 0.684 -0.084 0.085 -0.028 0.971 1.675 0.713 -0.020
H -0.067 -1.748 2.212 -0.081 0.209 0.141 -6.673 -15.221 0.258 1.302
H -0.392 -0.363 3.856 -0.066 0.156 -0.147 -2.515 -1.112 4.884 0.363
H 0.512 0.894 2.952 0.273 -0.053 -0.075 -1.428 -0.778 0.009 0.175
H 3.011 0.782 1.249 -0.216 -0.012 -0.002 0.901 -1.043 1.276 0.092
H 4.363 -0.697 1.332 0.031 -0.094 -0.019 -2.405 1.975 1.073 0.140
H 3.103 -0.513 2.496 0.158 -0.017 0.025 -2.583 -3.247 11.359 0.034

Sum of the work: 9.994 eV. Energy above the relaxed shape: 10.324 eV

CNC(=O)[C@@H](N)Br

14
positions, displacements, forces, work
C -1.617 -1.083 1.359 0.010 0.005 0.035 -1.095 -0.188 -2.015 0.041
N -0.999 -0.038 0.526 0.023 0.007 0.006 -1.450 0.405 0.352 0.014
C 0.304 -0.120 0.219 0.027 0.015 0.055 -1.499 1.466 -2.052 0.066
O 1.044 -0.943 0.643 -0.008 0.016 0.034 1.729 -1.495 1.048 0.001
C 0.730 0.891 -0.874 -0.019 -0.013 -0.030 2.854 -2.276 1.372 0.033
N 2.162 1.038 -0.755 0.039 -0.017 0.011 -2.375 1.701 -0.307 0.062
Br 0.132 0.169 -2.591 0.076 -0.014 0.051 -0.290 -0.184 -0.527 0.023
H -1.791 -2.007 0.716 0.001 -0.010 -0.030 0.169 1.032 1.007 0.020
H -2.573 -0.710 1.746 0.000 0.017 0.032 0.257 -0.147 -0.239 0.005
H -0.996 -1.319 2.179 -0.034 0.003 0.030 0.785 -0.254 0.672 0.004
H -1.607 0.571 -0.048 0.011 0.054 0.015 0.763 -0.801 0.734 0.012
H 0.242 1.788 -0.764 0.028 -0.056 0.031 -1.018 2.058 0.036 0.071
H 2.479 1.672 -1.476 -0.053 0.074 0.032 0.599 -0.599 0.157 0.036
H 2.619 0.175 -0.597 0.028 0.002 0.014 0.570 -0.718 -0.240 -0.006

Sum of the work: 0.383 eV. Energy above the relaxed shape: 0.381 eV

C#CCCC(=N)OCO

18
positions, displacements, forces, work
C 2.177 -2.102 1.534 0.000 0.000 0.000 -0.021 0.046 -0.031 0.000
C 2.156 -1.191 0.744 0.000 0.000 0.000 0.004 -0.031 0.041 0.000
C 2.106 -0.091 -0.217 0.000 0.000 0.000 0.084 -0.032 -0.128 0.000
C 0.823 -0.062 -1.043 0.000 0.000 0.000 -0.509 0.158 1.075 0.000
C -0.439 0.265 -0.167 -0.014 0.005 0.101 1.507 -0.629 -10.727 0.554
N -0.592 0.334 0.991 0.000 0.000 0.000 -0.803 0.345 7.892 0.000
O -1.443 0.494 -1.115 0.000 0.000 0.000 0.230 -0.024 1.484 0.000
C -2.716 0.692 -0.482 0.000 0.000 0.000 0.056 -0.134 -0.387 0.000
O -2.773 1.860 0.249 0.000 0.000 0.000 0.007 0.117 0.115 0.000
H 2.198 -2.904 2.229 0.000 0.000 0.000 0.004 -0.014 0.008 0.000
H 2.955 -0.181 -0.895 0.000 0.000 0.000 0.047 0.007 0.022 0.000
H 2.226 0.857 0.311 0.000 0.000 0.000 0.017 0.012 0.009 0.000
H 0.913 0.688 -1.829 0.000 0.000 0.000 -0.184 0.050 0.164 0.000
H 0.671 -1.020 -1.542 0.000 0.000 0.000 -0.129 0.018 0.112 0.000
H 0.254 0.080 1.488 0.000 0.000 0.000 -0.106 0.044 0.299 0.000
H -2.910 -0.186 0.136 0.000 0.000 0.000 -0.063 0.011 0.021 0.000
H -3.422 0.768 -1.300 0.000 0.000 0.000 -0.061 -0.009 0.031 0.000
H -2.201 1.706 1.011 0.000 0.000 0.000 -0.077 0.063 0.000 0.000

Sum of the work: 0.554 eV. Energy above the relaxed shape: 0.510 eV

CC(=O)OCC(=O)NO

16
positions, displacements, forces, work
C -0.887 -2.244 1.261 0.000 0.000 0.000 -0.018 0.005 -0.021 0.000
C -0.840 -0.864 0.685 0.000 0.000 0.000 0.009 -0.056 -0.050 0.000
O -1.048 0.158 1.292 0.000 0.000 0.000 0.061 0.089 0.040 0.000
O -0.534 -0.897 -0.624 0.000 0.000 0.000 0.004 0.003 -0.006 0.000
C -0.513 0.373 -1.294 0.000 0.000 0.000 0.012 0.177 0.354 0.000
C 0.810 1.079 -1.071 0.000 0.000 0.000 0.997 -1.932 -3.683 0.000
O 1.772 0.963 -1.820 0.000 0.000 0.000 1.070 -1.180 -1.670 0.000
N 0.972 1.925 -0.157 0.116 0.037 -0.162 -8.131 1.451 9.976 1.253
O 2.107 2.398 0.321 0.000 0.000 0.000 2.520 0.091 -1.266 0.000
H 0.046 -2.760 1.045 0.000 0.000 0.000 -0.003 0.000 0.006 0.000
H -1.692 -2.805 0.791 0.000 0.000 0.000 0.010 0.011 0.004 0.000
H -1.050 -2.182 2.330 0.000 0.000 0.000 -0.002 -0.005 0.012 0.000
H -1.350 0.979 -0.956 0.000 0.000 0.000 -0.014 0.004 -0.003 0.000
H -0.594 0.143 -2.350 0.000 0.000 0.000 0.075 0.037 0.022 0.000
H 0.276 1.701 0.810 0.000 0.000 0.000 2.106 1.014 -3.815 0.000
H 2.640 2.068 -0.426 0.000 0.000 0.000 1.306 0.290 0.099 0.000

Sum of the work: 1.253 eV. Energy above the relaxed shape: 1.369 eV

CC#C/C=C/N=[N+]=[N-]

13
positions, displacements, forces, work
C -1.957 -2.457 0.350 -0.039 0.142 0.001 0.593 -4.754 2.389 0.348
C -1.094 -1.414 -0.098 0.037 0.037 -0.013 -0.357 -0.418 -0.055 0.014
C -0.371 -0.474 -0.284 0.104 0.024 0.153 1.335 3.320 -2.005 0.044
C 0.366 0.796 -0.821 0.084 0.180 0.065 -8.707 -10.545 -7.203 1.549
C 0.932 1.420 0.014 -0.098 0.063 0.070 8.357 7.185 6.379 -0.040
N 1.754 2.466 -0.456 -0.002 0.013 0.103 2.230 1.199 0.188 -0.015
N 2.734 2.915 0.280 0.314 -0.162 0.002 -4.786 -0.180 -0.992 0.738
N 3.169 3.757 0.897 0.102 0.026 -0.042 2.099 0.195 0.633 -0.096
H -2.777 -2.057 1.081 0.021 0.221 0.176 1.301 -1.166 -1.706 0.265
H -2.203 -3.374 -0.362 0.049 -0.193 0.145 -0.403 2.770 0.707 0.226
H -1.239 -3.295 0.994 0.088 -0.048 0.000 -1.680 2.650 -0.847 0.138
H 0.278 0.923 -1.907 0.028 0.048 0.030 0.371 0.277 0.722 -0.023
H 1.108 1.156 1.000 0.012 0.013 -0.003 -0.353 -0.532 1.789 0.008

Sum of the work: 3.155 eV. Energy above the relaxed shape: 3.164 eV